Calculated forces (kcal/mol/Å, ±0.2) and positions (Å), distorted molecules. Atoms in the order of the SMILES, hydrogens last

COCC(=O)C[C@@H](O)CO

Energy above the relaxed shape: 212.7 kcal/mol

Forces:
C1 104.0 167.2 193.3
O2 102.8 -63.9 -121.9
C3 8.4 14.0 10.5
C4 -57.4 105.9 -104.0
O5 -9.6 -41.6 113.1
C6 47.6 279.7 -156.7
C7 213.9 -170.6 -146.0
O8 -73.5 17.1 -48.2
C9 104.5 -25.2 177.0
O10 -30.0 -31.3 -95.4
H11 -196.5 -28.9 -116.4
H12 -9.3 -67.9 19.2
H13 6.0 3.7 -47.7
H14 64.2 8.0 30.0
H15 -36.9 -55.6 24.9
H16 -189.9 -234.1 191.6
H17 -9.0 31.3 43.5
H18 -13.9 48.3 10.8
H19 35.3 -14.0 56.9
H20 -76.1 40.7 4.2
H21 13.7 25.3 -86.9
H22 1.9 -8.2 48.2

Positions:
C1 -3.103 1.096 1.538
O2 -2.026 0.608 1.076
C3 -1.880 0.811 -0.442
C4 -0.559 0.033 -0.940
O5 -0.352 0.249 -2.206
C6 0.415 -0.410 0.123
C7 1.422 -0.874 -0.589
O8 2.244 -0.009 -1.438
C9 2.503 -1.470 0.199
O10 3.280 -0.179 1.052
H11 -3.908 1.109 1.104
H12 -2.968 2.512 1.404
H13 -3.218 0.929 2.683
H14 -2.934 0.600 -1.004
H15 -1.465 1.937 -0.706
H16 -0.119 -0.980 0.485
H17 0.816 0.453 0.557
H18 1.231 -1.887 -1.192
H19 1.654 0.223 -2.267
H20 3.510 -2.093 -0.162
H21 2.152 -2.003 1.335
H22 3.434 0.290 0.165

C=C[C@@H](OC/C=C\[C@H]1CO1)C(=C)C

Energy above the relaxed shape: 6.2 kcal/mol

Forces:
C1 0.3 0.2 0.0
C2 -0.3 0.0 -0.5
C3 0.6 0.8 -0.3
O4 -0.6 7.8 2.9
C5 11.3 12.4 14.2
C6 -108.0 -40.8 -95.9
C7 39.1 -9.9 26.2
C8 4.3 -3.8 1.6
C9 0.1 -0.3 0.2
O10 0.4 0.2 0.4
C11 0.0 -1.0 0.3
C12 0.1 0.4 0.0
C13 -0.7 0.2 -0.2
H14 -0.2 -0.1 -0.1
H15 0.0 -0.1 0.1
H16 0.0 -0.2 0.3
H17 -0.1 -0.1 0.0
H18 -0.2 0.0 -0.9
H19 0.1 -3.4 -0.7
H20 56.1 35.3 54.0
H21 -2.7 2.3 -1.6
H22 -0.3 -0.4 -0.3
H23 0.3 0.0 0.1
H24 0.0 0.3 0.1
H25 0.2 -0.1 -0.1
H26 0.0 0.2 0.0
H27 0.2 0.0 0.0
H28 0.0 0.0 -0.1
H29 0.1 0.0 0.1

Positions:
C1 -1.478 -1.717 -1.644
C2 -0.462 -0.866 -1.768
C3 0.395 -0.378 -0.638
O4 -0.141 -0.882 0.578
C5 0.484 -0.358 1.729
C6 0.275 1.124 2.085
C7 -0.758 1.888 1.584
C8 -1.856 1.549 0.660
C9 -3.069 2.370 0.655
O10 -2.092 2.537 -0.366
C11 1.834 -0.807 -0.831
C12 2.769 0.096 -1.127
C13 2.121 -2.271 -0.690
H14 -2.050 -2.020 -2.509
H15 -1.755 -2.118 -0.681
H16 -0.191 -0.470 -2.740
H17 0.365 0.717 -0.632
H18 0.133 -0.974 2.559
H19 1.570 -0.495 1.663
H20 0.932 1.525 2.720
H21 -0.759 2.921 1.915
H22 -1.931 0.530 0.312
H23 -4.003 1.928 0.331
H24 -3.148 3.195 1.353
H25 3.795 -0.194 -1.308
H26 2.525 1.148 -1.203
H27 3.167 -2.483 -0.897
H28 1.886 -2.612 0.319
H29 1.498 -2.852 -1.371

COc1ccc([C@@](N)(C#N)C[S@@](C)=O)cc1

Energy above the relaxed shape: 31.4 kcal/mol

Forces:
C1 0.5 0.0 0.1
O2 0.1 -0.3 0.0
C3 0.8 0.3 -1.4
C4 0.5 2.8 -2.6
C5 10.7 13.8 8.6
C6 50.1 14.4 -12.9
C7 -161.3 16.2 78.7
N8 39.9 -6.0 -3.1
C9 24.2 -1.3 -37.8
N10 -7.9 2.0 -6.5
C11 38.1 -25.4 -9.3
S12 -3.9 2.9 -1.7
C13 1.1 0.8 0.1
O14 2.5 -2.2 -0.8
C15 -5.9 -5.7 2.5
C16 -2.1 0.3 -2.0
H17 -0.2 -0.1 -0.1
H18 -0.2 0.0 -0.1
H19 -0.1 0.1 0.1
H20 0.3 0.4 0.4
H21 0.8 -1.0 0.4
H22 3.8 2.6 -8.4
H23 3.4 -2.6 -8.3
H24 -1.9 8.8 -2.0
H25 7.3 -20.6 6.5
H26 -0.3 0.1 0.1
H27 -0.3 0.9 0.0
H28 -0.1 -0.1 0.4
H29 0.9 -0.9 -0.3
H30 -0.5 -0.2 -0.7

Positions:
C1 3.444 3.685 1.004
O2 2.394 3.090 1.744
C3 1.553 2.270 1.067
C4 1.649 1.986 -0.291
C5 0.724 1.125 -0.882
C6 -0.296 0.550 -0.138
C7 -1.014 -0.496 -0.844
N8 -2.609 -0.228 -0.189
C9 -1.252 -0.350 -2.217
N10 -1.253 -0.274 -3.372
C11 -0.826 -1.869 -0.331
S12 -1.729 -3.175 -1.211
C13 -1.122 -4.511 -0.177
O14 -3.170 -3.007 -0.885
C15 -0.386 0.847 1.226
C16 0.527 1.696 1.822
H17 4.003 4.288 1.711
H18 3.054 4.323 0.210
H19 4.100 2.928 0.572
H20 2.424 2.424 -0.901
H21 0.807 0.920 -1.941
H22 -2.970 0.663 -0.504
H23 -3.237 -0.971 -0.481
H24 -0.999 -1.982 0.739
H25 0.230 -2.008 -0.564
H26 -0.039 -4.575 -0.265
H27 -1.579 -5.425 -0.548
H28 -1.429 -4.327 0.850
H29 -1.189 0.419 1.807
H30 0.462 1.936 2.874